## Effects of one substituent (calculated, isolated molecules, 298.15 K, ±1.9 kJ/mol)

### Bond dissociation enthalpy

substituent,molecule,product,bond dissociation enthalpy (kJ/mol)
phenyl,CC(C)(C)CCCc1ccccc1,CC(C)(C)CC[CH]c1ccccc1 + [H],368
dimethylamino,CN(C)CCCC(C)(C)C,CN(C)[CH]CCC(C)(C)C + [H],385
cyano,CC(C)(C)CCCC#N,CC(C)(C)CC[CH]C#N + [H],390
acetamido,CC(=O)NCCCC(C)(C)C,CC(=O)N[CH]CCC(C)(C)C + [H],391
mercapto,CC(C)(C)CCCS,CC(C)(C)CC[CH]S + [H],393
methoxy,COCCCC(C)(C)C,CO[CH]CCC(C)(C)C + [H],399
cyclopropyl,CC(C)(C)CCCC1CC1,CC(C)(C)CC[CH]C1CC1 + [H],407
acetoxy,CC(=O)OCCCC(C)(C)C,CC(=O)O[CH]CCC(C)(C)C + [H],410
bromo,CC(C)(C)CCCBr,CC(C)(C)CC[CH]Br + [H],413
methyl,CCCCC(C)(C)C,C[CH]CCC(C)(C)C + [H],413
fluoro,CC(C)(C)CCCF,CC(C)(C)CC[CH]F + [H],417
methylsulfonyl,CC(C)(C)CCCS(C)(=O)=O,CC(C)(C)CC[CH]S(C)(=O)=O + [H],420

substituent,molecule,product,bond dissociation enthalpy (kJ/mol)
methylthio,COP(=O)(OC)OCC(O)CSC,COP(=O)(OC)OCC(O)[CH]SC + [H],400
methoxy,COCC(O)COP(=O)(OC)OC,CO[CH]C(O)COP(=O)(OC)OC + [H],400
isopropyl,COP(=O)(OC)OCC(O)CC(C)C,COP(=O)(OC)OCC(O)[CH]C(C)C + [H],416
tert-butyl,COP(=O)(OC)OCC(O)CC(C)(C)C,COP(=O)(OC)OCC(O)[CH]C(C)(C)C + [H],417
fluoro,COP(=O)(OC)OCC(O)CF,COP(=O)(OC)OCC(O)[CH]F + [H],425
trifluoromethyl,COP(=O)(OC)OCC(O)CC(F)(F)F,COP(=O)(OC)OCC(O)[CH]C(F)(F)F + [H],431
H,COP(=O)(OC)OCC(C)O,[CH2]C(O)COP(=O)(OC)OC + [H],433

### Proton affinity

substituent,molecule,product,proton affinity (kJ/mol)
bromo,CCCOC(=O)OCBr,CCC[OH+]C(=O)OCBr,736
hydroxy,CCCOC(=O)OCO,CCC[OH+]C(=O)OCO,749
H,CCCOC(=O)OC,CCC[OH+]C(=O)OC,755
phenoxy,CCCOC(=O)OCOc1ccccc1,CCC[OH+]C(=O)OCOc1ccccc1,764
propynyl,CC#CCOC(=O)OCCC,CC#CCOC(=O)[OH+]CCC,770
ethyl,CCCOC(=O)OCCC,CCCOC(=O)[OH+]CCC,770